Reaction energies, calculated (gas phase, 298.15 K, ±4 kJ/mol)

{"reaction": "O=C(O)c1ccccc1[N+](=O)[O-] + OC(F)(F)F -> O=C(OC(F)(F)F)c1ccccc1[N+](=O)[O-] + water (O)", "type": "reverse of the hydrolysis of the C(=O)-O bond", "delta_h_kj_per_mol": 35}
{"reaction": "propane (CCC) + CCOc1nnc(N=CC(C#N)C(CC=O)c2cnsn2)o1 -> CCOc1nnc(N=CC(C#N)C(CC)(CC=O)c2cnsn2)o1 + methane (C)", "type": "reverse of the exchange of groups with methane", "delta_h_kj_per_mol": -10}
{"reaction": "COC(O)(CN)c1cccc(Cc2ccccc2)c1 -> NCC(=O)c1cccc(Cc2ccccc2)c1 + methanol (CO)", "type": "reverse of the addition of methanol to the carbonyl group", "delta_h_kj_per_mol": 46}